**Computed electron affinities of radicals (isolated molecules, 298.15 K, from a machine-learned potential, ±1.8 kJ/mol)**

radical	anion	electron affinity (kJ/mol)
NC(=O)[CH]C(=O)S	NC(=O)[CH-]C(=O)S	297.7
NC(=O)CC(=O)[S]	NC(=O)CC(=O)[S-]	325.0